Geometry (calculated, gas phase, Å, at the energy minimum)

27
C7H17NOSi
H -3.50 -1.30 -0.05
H 2.91 -1.66 -0.42
H -1.65 2.57 -0.22
N 0.55 0.96 1.64
C 0.17 0.05 0.81
H 1.80 -0.72 -1.42
H 2.61 0.77 1.75
H -3.22 1.80 -0.41
H -0.13 1.72 1.69
C 3.00 0.46 -0.10
H -2.75 -1.17 1.54
H 1.59 -1.34 1.57
H -2.07 -2.26 0.33
H 2.40 1.34 -0.36
H 3.91 0.49 -0.70
H -0.60 -1.11 -2.14
C -1.10 -0.16 -1.97
H 0.57 -2.00 0.29
H -2.02 -0.16 -2.55
H -2.49 1.92 1.19
C 1.12 -1.11 0.61
C -2.27 1.75 0.13
Si -1.46 0.10 -0.16
O 3.40 0.54 1.25
H -0.46 0.63 -2.37
C -2.54 -1.29 0.48
C 2.22 -0.81 -0.41
SMILES: C[Si](C)(C)C(=N)CCCO